Computed binding of pairs of molecules (gas phase, best geometry found, against the relaxed molecules far apart, ±0.4 kJ/mol)

pair	energy gained on contact (kJ/mol)
C=C(C)CC=O with Cl	26
C=CC(=C)F with C#C	8
CC#C[C@@H](C)Cl with FC(F)F	19
OC[C@@H](F)Cl with CC	7
O=CC[P@@H]O with c1ccsc1	8
CC(=O)[C@@H](O)S with CNC	30
C[C@@](O)(S)C#N with COC=O	40
Fc1ccc[nH]1 with COC=O	31